Enthalpies of isomers of C7H10F2O3, calculated (gas phase, 298.15 K, ±0.2 kcal/mol)

isomer: ΔH relative to the lowest isomer listed (kcal/mol)
COC[C@H]1C(=O)OC[C@H]1C(F)F: 1.0
COC[C@H]1C(=O)OC[C@@H]1C(F)F: 0.0